## Computed heats of reaction (gas phase, 298.15 K, from a machine-learned potential, ±3 kJ/mol)

reaction	heat of reaction (kJ/mol)
OCSSCc1ccc(F)cc1 + ClCl → OCSSC(Cl)c1ccc(F)cc1 + Cl	-114.4
CC(=O)c1cccc(C(=O)CBr)c1 + C → CBr + CC(=O)c1cccc(C(C)=O)c1	0.9
CC(=O)CCC=S + ClCl → CC(=O)C(Cl)CC=S + Cl	-121.4